Reaction thermochemistry, computed (gas phase, 298.15 K, ±0.8 kcal/mol)

reaction,type,reaction enthalpy (kcal/mol),ΔG (kcal/mol),log10 K
CSCC(=O)c1cccc(C(C)(C)C)c1 + nitric acid (O[N+](=O)[O-]) → CSCC(=O)c1cc([N+](=O)[O-])cc(C(C)(C)C)c1 + water (O),nitration of the aromatic ring with nitric acid,-30.6,-29.0,21.3
CSCC(=O)c1cccc(C(C)(C)C)c1 + hydroxylamine (NO) → CSCC(=NO)c1cccc(C(C)(C)C)c1 + water (O),oxime formation,-10.1,-8.1,5.9
CSCC(=O)c1cccc(C(C)(C)C)c1 + methane (C) → CC(C)(C)c1cccc(C=O)c1 + CCSC,exchange of groups with methane,8.3,5.5,-4.0
CSCC(=O)c1cccc(C(C)(C)C)c1 + methanol (CO) → COC(O)(CSC)c1cccc(C(C)(C)C)c1,addition of methanol to the carbonyl group,-10.1,3.2,-2.4
CSCC(=O)c1cccc(C(C)(C)C)c1 + hydrogen peroxide (OO) → CS(=O)CC(=O)c1cccc(C(C)(C)C)c1 + water (O),oxidation of the sulfur atom with hydrogen peroxide,-52.7,-50.6,37.1
CSCC(=O)c1cccc(C(C)(C)C)c1 + hydrogen ([H][H]) → CSCC(O)c1cccc(C(C)(C)C)c1,hydrogenation of the C=O bond,-13.9,-4.6,3.4
CSCC(=O)c1cccc(C(C)(C)C)c1 + chlorine (ClCl) → CC(C)(C)c1cccc(C(=O)CSCCl)c1 + hydrogen chloride (Cl),chlorination of a saturated carbon,-27.3,-26.1,19.1
CSCC(=O)c1cccc(C(C)(C)C)c1 + chlorine (ClCl) → CSCC(=O)c1cc(C(C)(C)C)ccc1Cl + hydrogen chloride (Cl),chlorination of the aromatic ring,-26.0,-25.4,18.6
CC(=O)CC(C)OC(=O)CCl + methylamine (CN) → CN=C(C)CC(C)OC(=O)CCl + water (O),imine formation with methylamine,-0.2,1.0,-0.7
CC(=O)CC(C)OC(=O)CCl + water (O) → CC(CC(C)(O)O)OC(=O)CCl,hydration of the carbonyl group,-8.4,5.2,-3.8
CC(=O)CC(C)OC(=O)CCl + hydroxylamine (NO) → CC(CC(C)OC(=O)CCl)=NO + water (O),oxime formation,-11.2,-9.3,6.8
CC(=O)CC(C)OC(=O)CCl + chlorine (ClCl) → CC(=O)CC(C)(Cl)OC(=O)CCl + hydrogen chloride (Cl),chlorination of a saturated carbon,-28.3,-27.0,19.8
CC(=O)CC(C)OC(=O)CCl + methane (C) → 2-butanone (CCC(C)=O) + CCOC(=O)CCl,exchange of groups with methane,5.7,2.5,-1.8
CC(=O)CC(C)OC(=O)CCl + methane (C) → CC(=O)CC(C)OC=O + chloroethane (CCCl),exchange of groups with methane,4.2,2.2,-1.6
CC(=O)CC(C)OC(=O)CCl + chlorine (ClCl) → CC(=O)C(Cl)C(C)OC(=O)CCl + hydrogen chloride (Cl),chlorination of a saturated carbon,-27.0,-25.6,18.8
CC(=O)CC(C)OC(=O)CCl + hydrogen cyanide (C#N) → CC(CC(C)(O)C#N)OC(=O)CCl,addition of hydrogen cyanide to the carbonyl group,-12.5,0.2,-0.1